**Geometry and vibrations (computed, gas phase, Å, at the energy minimum)**

**CCO[C@H]1O[C@H](/C=N\O)SC[C@H]1[C@@H](O)c1ccccc1, C14H19NO4S**

Harmonic vibrations (cm^-1): 29, 33, 38, 40, 54, 74, 81, 116, 150, 169, 185, 205, 225, 232, 255, 278, 286, 324, 353, 380, 409, 410, 420, 455, 465, 498, 538, 564, 578, 625, 631, 682, 702, 714, 725, 753, 782, 797, 822, 852, 862, 878, 892, 902, 931, 932, 942, 984, 990, 1006, 1012, 1018, 1043, 1050, 1090, 1094, 1116, 1135, 1142, 1155, 1172, 1174, 1191, 1197, 1205, 1221, 1242, 1258, 1277, 1308, 1308, 1313, 1329, 1342, 1351, 1364, 1380, 1392, 1401, 1413, 1417, 1445, 1461, 1475, 1484, 1495, 1508, 1531, 1535, 1633, 1652, 1714, 3018, 3040, 3047, 3056, 3063, 3068, 3075, 3088, 3126, 3128, 3134, 3163, 3181, 3191, 3202, 3202, 3208, 3739, 3844
Zero-point energy: 842.5 kJ/mol
Entropy at 298.15 K (vibrations below 60 cm^-1 counted as 60): 603.4 J/(mol K)
Rotational constants (GHz): 0.564, 0.187, 0.171

39
C14H19NO4S
H 0.1111 -3.0859 0.4889
C -1.2657 -2.0171 -0.7329
H -2.8015 -1.0387 0.3899
H 2.0485 1.6254 1.3620
C -3.3937 -1.3378 -1.6549
O 1.6022 1.1029 -0.5866
C -1.7954 -2.4640 -3.0522
O -0.2250 0.7753 0.8189
H -1.5134 -2.8798 -4.0093
C -3.0361 -1.8530 -2.8946
H -4.3615 -0.8751 -1.5204
H -1.5932 1.7511 -0.3690
H -1.0853 2.5714 2.5388
C 0.5212 0.2588 -0.2548
H 0.0423 -3.0274 -2.1073
H -0.0918 0.2514 -1.1589
H 3.7158 2.3357 -1.1039
C -2.5135 -1.4213 -0.5788
C 1.9520 -1.1906 1.2497
C -0.9435 1.9646 0.4852
H 2.2756 -2.2135 1.4400
O -0.8427 -1.7700 1.6594
C 0.9513 -1.1608 0.1021
C -0.2640 -2.0628 0.4056
C 3.5159 2.3032 -0.0416
H 4.3515 3.7327 2.4180
C 2.5445 1.2843 0.4541
H -2.3084 3.2809 1.4795
H -3.7201 -1.7889 -3.7288
H -0.9027 -0.8083 1.7099
C -0.9190 -2.5449 -1.9776
C -1.7439 2.3754 1.6949
N 4.1444 3.1578 0.6649
H -0.2369 2.7429 0.1931
O 3.8262 3.0343 2.0218
H 1.4435 -1.5526 -0.7909
S 3.4416 -0.2459 0.8421
H -2.4455 1.5917 1.9768
H 1.5153 -0.8012 2.1671

**CCO[C@H]1O[C@@H](/C=N/O)SC[C@@H]1[C@H](O)c1ccccc1, C14H19NO4S**

Harmonic vibrations (cm^-1): 30, 33, 43, 49, 53, 61, 91, 104, 139, 160, 173, 210, 214, 242, 258, 269, 299, 316, 338, 348, 385, 401, 411, 422, 454, 481, 496, 552, 565, 588, 613, 629, 642, 671, 712, 771, 783, 788, 824, 839, 861, 863, 911, 932, 947, 988, 990, 1007, 1018, 1030, 1045, 1050, 1064, 1075, 1082, 1096, 1107, 1120, 1153, 1166, 1172, 1188, 1196, 1197, 1210, 1231, 1240, 1249, 1267, 1282, 1296, 1307, 1335, 1338, 1342, 1362, 1370, 1385, 1406, 1415, 1441, 1454, 1465, 1474, 1490, 1496, 1511, 1534, 1536, 1635, 1655, 1704, 2912, 2960, 3016, 3030, 3033, 3050, 3070, 3094, 3122, 3132, 3137, 3148, 3167, 3182, 3191, 3200, 3208, 3755, 3840
Zero-point energy: 839.7 kJ/mol
Entropy at 298.15 K (vibrations below 60 cm^-1 counted as 60): 612.1 J/(mol K)
Rotational constants (GHz): 0.446, 0.177, 0.135

39
C14H19NO4S
O 1.2215 0.3089 -1.8927
C -1.4211 -0.1387 -0.7048
H 1.0200 -0.4178 -4.4762
C -0.1086 -0.3837 0.0387
C -3.8165 -0.6573 2.8333
C -0.2700 -0.1658 1.5601
H 1.6207 -0.4185 1.8024
C 0.9562 0.5508 -0.5224
H -4.7812 -2.5135 3.3123
H 5.1070 1.8378 0.5465
C -2.7481 -2.8075 2.6809
C 4.3123 1.1294 0.7745
H 0.2179 -1.4126 -0.1272
H -4.6811 -0.0526 3.0690
O 2.1482 0.3746 0.1615
O 0.8279 -0.7083 2.2684
O 0.9954 1.2439 -6.1844
H -1.7873 0.8741 -0.5169
H -0.6980 -2.7905 2.0327
N 0.5327 1.5477 -4.9044
C -1.5205 -0.8142 2.0919
H 0.8728 2.0715 -6.6546
H 4.0046 1.2762 1.8083
H -0.3456 0.9161 1.7420
H -2.5974 1.0275 2.2975
H -2.1863 -0.8319 -0.3628
C 0.1543 0.6768 -2.7341
H 3.4506 1.2052 -1.2041
C -3.8719 -2.0384 2.9723
C -2.6424 -0.0500 2.3972
C -1.5781 -2.1993 2.2439
C 0.6219 0.5349 -4.1401
C 3.1525 1.3386 -0.1653
H 0.6158 1.5974 -0.4222
H -2.7845 -3.8816 2.7976
S -1.2848 -0.4041 -2.4875
H 2.7266 2.3408 -0.0538
H 4.7083 0.1215 0.6685
H -0.1436 1.7126 -2.5460

**CCOC#C[C@]12O[C@H](CC)[C@H](F)[C@@H]1OC[C@@H]2O, C12H17FO4**

Harmonic vibrations (cm^-1): 15, 42, 47, 70, 94, 108, 129, 134, 148, 167, 223, 231, 249, 254, 287, 315, 350, 386, 396, 415, 438, 452, 476, 491, 571, 582, 633, 656, 672, 727, 777, 797, 818, 857, 860, 907, 930, 953, 980, 992, 1019, 1031, 1067, 1081, 1096, 1120, 1122, 1142, 1162, 1170, 1186, 1198, 1215, 1223, 1268, 1280, 1295, 1310, 1314, 1326, 1333, 1358, 1366, 1376, 1398, 1403, 1409, 1418, 1427, 1446, 1457, 1482, 1494, 1506, 1506, 1513, 1517, 1519, 2330, 2953, 3041, 3044, 3048, 3049, 3062, 3068, 3098, 3100, 3110, 3119, 3122, 3129, 3131, 3134, 3153, 3758
Zero-point energy: 739.5 kJ/mol
Entropy at 298.15 K (vibrations below 60 cm^-1 counted as 60): 556.0 J/(mol K)
Rotational constants (GHz): 0.501, 0.440, 0.336

34
C12H17FO4
H -2.3953 -0.7917 -2.2339
C -2.2925 -0.0630 -1.4262
F 0.1441 -1.2905 -1.3832
C 1.2740 -3.1551 1.5122
H 2.0769 -3.1116 2.2453
O 1.2167 2.6899 1.9151
C -3.5540 0.7778 -1.3002
H -0.2712 -3.5084 2.9903
O -0.0569 -1.5198 2.7599
C 0.1409 0.2504 1.0012
C 2.6870 1.5074 0.3184
H 2.9905 0.9955 1.2298
C 0.2278 -0.0252 -1.9352
H 1.2430 -4.1590 1.0900
O 2.4343 0.5042 -0.6993
C -0.0527 -2.8467 2.1579
H -1.2597 1.4106 -2.5964
C -1.0775 0.7945 -1.7132
H 1.2600 1.7655 -1.8211
H 3.4892 2.1653 -0.0135
H 0.9960 1.8976 2.4189
H -3.4416 1.5161 -0.5091
C 0.0566 -0.5713 1.8808
C 1.1802 0.8668 -1.1893
H -4.4139 0.1527 -1.0666
H 0.4513 -0.1545 -2.9918
H -0.8694 -2.8847 1.4372
C 1.3635 2.3040 0.5797
C 0.3570 1.3041 0.0068
H -3.7664 1.3071 -2.2298
H 1.3270 3.2158 -0.0141
H 1.4832 -2.4524 0.7074
O -0.8366 1.7313 -0.6185
H -2.1114 -0.6229 -0.5097

**CCOC#C[C@]12O[C@@H](CC)[C@H](F)[C@H]1OC[C@H]2O, C12H17FO4**

Harmonic vibrations (cm^-1): 15, 31, 37, 47, 76, 88, 114, 133, 152, 193, 216, 251, 252, 281, 295, 311, 363, 368, 392, 419, 434, 467, 470, 511, 538, 562, 580, 599, 632, 663, 786, 813, 848, 866, 918, 944, 976, 985, 1013, 1036, 1048, 1074, 1087, 1094, 1098, 1118, 1121, 1139, 1147, 1158, 1174, 1181, 1201, 1233, 1260, 1270, 1276, 1306, 1316, 1322, 1329, 1351, 1357, 1382, 1386, 1407, 1407, 1420, 1427, 1446, 1448, 1485, 1493, 1506, 1507, 1516, 1518, 1520, 2342, 3000, 3007, 3036, 3044, 3049, 3068, 3074, 3081, 3102, 3119, 3122, 3127, 3131, 3133, 3141, 3152, 3785
Zero-point energy: 740.0 kJ/mol
Entropy at 298.15 K (vibrations below 60 cm^-1 counted as 60): 561.8 J/(mol K)
Rotational constants (GHz): 0.574, 0.300, 0.269

34
C12H17FO4
H -2.7191 1.4629 1.1255
C -2.3353 0.7392 1.8538
C 0.2075 2.4382 0.9827
H -1.0746 3.2691 -1.3368
F 1.3707 3.0631 1.3913
H 0.8260 -5.3959 -0.5569
H -3.1253 0.4733 2.5494
H 1.3303 -4.9425 1.0768
O -1.2504 1.2730 2.5993
H 0.1365 -3.9619 0.2073
H -0.1698 3.1384 -3.6692
H -0.6124 3.1489 1.0989
C 2.1550 -3.7285 -0.4909
C 0.3313 1.9481 -0.4528
C 1.0427 -4.5558 0.1014
O 2.5043 -2.6103 0.3689
C -1.7381 -0.4560 1.1193
H 3.0811 -4.2889 -0.5750
H 1.3570 1.5887 -0.6054
H 0.7611 0.9449 2.4450
C 0.6943 -0.8921 0.5722
C -0.0814 1.1758 1.7981
H -0.5390 1.5230 -3.0638
H -2.3534 -0.2904 -0.6829
H 1.8852 -3.3269 -1.4673
C 1.5637 -1.7217 0.4753
H 1.1293 2.0847 -3.1141
H 0.5933 3.8242 -1.3843
C -0.3613 0.0993 0.7225
H -1.6033 -1.2883 1.8074
C -0.0456 2.9486 -1.5161
O -0.5686 0.8425 -0.4888
C 0.1008 2.3920 -2.9247
O -2.4922 -0.9189 0.0340

**CC[C@H](O)[C@@H](c1nc[nH]n1)[C@H](C)[C@@]12CCCC[C@H]1CCCC2, C18H31N3O**

Harmonic vibrations (cm^-1): 36, 51, 64, 83, 85, 103, 130, 150, 161, 176, 191, 204, 219, 229, 268, 282, 298, 310, 318, 338, 340, 365, 387, 401, 405, 413, 457, 460, 485, 509, 519, 526, 540, 565, 588, 648, 678, 681, 780, 782, 798, 813, 823, 840, 862, 873, 874, 889, 898, 910, 920, 929, 965, 984, 992, 1000, 1002, 1008, 1016, 1026, 1041, 1062, 1071, 1079, 1090, 1106, 1109, 1114, 1121, 1136, 1152, 1156, 1161, 1177, 1181, 1185, 1189, 1208, 1234, 1260, 1276, 1278, 1282, 1294, 1297, 1299, 1317, 1332, 1339, 1348, 1352, 1363, 1370, 1372, 1377, 1380, 1385, 1386, 1392, 1396, 1400, 1411, 1413, 1414, 1422, 1459, 1482, 1484, 1487, 1488, 1492, 1493, 1494, 1496, 1499, 1504, 1505, 1510, 1516, 1518, 1533, 1545, 2947, 3006, 3012, 3015, 3015, 3027, 3028, 3034, 3035, 3036, 3038, 3056, 3060, 3065, 3066, 3068, 3072, 3075, 3079, 3083, 3086, 3099, 3110, 3115, 3123, 3129, 3142, 3168, 3269, 3676, 3730
Zero-point energy: 1264.1 kJ/mol
Entropy at 298.15 K (vibrations below 60 cm^-1 counted as 60): 612.8 J/(mol K)
Rotational constants (GHz): 0.406, 0.206, 0.193

53
C18H31N3O
H -2.7176 0.3151 0.3350
H -2.8299 -2.0246 2.7900
O 1.5958 0.2417 -2.2808
H -2.3928 -3.6080 -1.6668
C -1.7126 -3.3010 -0.8704
H 1.3236 -1.6528 -0.8535
H -1.5687 -0.4878 4.3528
H -2.1049 1.7498 -0.4431
H 1.0553 0.8866 -2.7546
C -1.8547 0.9679 0.2725
H -0.8458 4.0392 -3.4764
H -0.7600 -1.8468 -2.1403
H -1.4224 -4.2083 -0.3318
C 4.2498 1.3330 -1.5337
H 3.0220 2.3032 -0.0453
H 0.8087 0.0145 3.7569
H 4.6406 0.5801 -0.8481
C 1.8496 0.7757 -0.9903
H -1.7181 1.4485 1.2404
C 0.0821 2.4822 -1.0267
H 0.8184 1.5985 0.6993
H 4.1373 0.8684 -2.5113
H 0.0885 -3.3670 -2.0594
C 0.4553 -2.0933 -0.3721
H 2.5705 2.6724 -1.6991
C 0.7217 -0.8340 1.7815
H 1.6053 -0.2796 1.4663
N -0.5600 3.7528 -2.5582
H -0.2992 0.8461 2.6882
H 0.8168 -2.9315 0.2329
H -2.6725 -0.3950 2.1864
H 2.2635 -0.0507 -0.4153
C 2.9133 1.8690 -1.0428
H -0.6734 5.5248 -1.3823
H -0.8086 -0.0947 -1.2209
H -3.2541 -2.8686 0.5814
H -0.9593 -2.8113 1.5525
C -2.1061 -1.2936 2.4195
C -2.4128 -2.3598 0.1039
C 0.5547 1.2568 -0.3039
H -0.6766 -1.9276 3.8905
C -1.4337 -1.8904 1.1799
H -2.8304 -1.5139 -0.4462
H 1.0871 -1.8096 2.1204
C -0.2281 -1.0930 0.5966
N -0.2214 2.4654 -2.3178
C 0.0650 -0.1433 2.9732
C -0.4675 -2.6465 -1.4566
H 4.9888 2.1289 -1.6128
N -0.0453 3.7077 -0.4409
C -0.4515 4.4733 -1.4332
C -1.0857 -0.9860 3.5107
C -0.6000 0.2168 -0.1961